Proton affinities (calculated, isolated molecules, 298.15 K, ±1.7 kJ/mol)

**BCCC#N**

ion formed,atom,proton affinity (kJ/mol)
BCCC#[NH+],N,795.9

**BCCC(C)=O**

ion formed,atom,proton affinity (kJ/mol)
BCCC(C)=[OH+],O,829.3

**BCCN**

ion formed,atom,proton affinity (kJ/mol)
BCC[NH3+],N,915.3